**Conformers, calculated (gas phase, atoms numbered as in the SMILES, hydrogens last, ±0.4 kJ/mol)**

CO[C@]1(O[C@@H](C)C(N)=O)CC[C@@](C)([C@@H](O)NC(C)=O)CC1

conformer,shape,relative energy (kJ/mol)
1,C1-O2-C3-O4 -64°; O2-C3-O4-C5 -66°; C3-O4-C5-C6 146°; O4-C5-C7-N8 164°; C5-C7-N8-H29 -7°; hydrogen bond O15-H···O19 1.96 Å; hydrogen bond N16-H···O9 2.18 Å,0.00
2,C1-O2-C3-O4 -60°; O2-C3-O4-C5 -59°; C3-O4-C5-C6 136°; O4-C5-C7-N8 -15°; C5-C7-N8-H29 -176°; hydrogen bond O15-H···O19 2.08 Å,2.90
3,C1-O2-C3-O4 62°; O2-C3-O4-C5 56°; C3-O4-C5-C6 107°; O4-C5-C7-N8 -11°; C5-C7-N8-H29 -175°; hydrogen bond O15-H···O19 2.09 Å,4.21
4,C1-O2-C3-O4 64°; O2-C3-O4-C5 52°; C3-O4-C5-C6 108°; O4-C5-C7-N8 -8°; C5-C7-N8-H29 -2°; O2 on C3 equatorial; O4 on C3 axial; C13 on C12 axial; C14 on C12 equatorial,4.67
5,C1-O2-C3-O4 -65°; O2-C3-O4-C5 -64°; C3-O4-C5-C6 129°; O4-C5-C7-N8 -11°; C5-C7-N8-H29 -175°,15.74

CO[C@]1(O[C@@H](C)C(N)=O)CC[C@@](C)([C@H](O)NC(C)=O)CC1

conformer,shape,relative energy (kJ/mol)
1,C1-O2-C3-O4 64°; O2-C3-O4-C5 52°; C3-O4-C5-C6 108°; O4-C5-C7-N8 -9°; C5-C7-N8-H29 -3°; O2 on C3 equatorial; O4 on C3 axial; C13 on C12 axial; C14 on C12 equatorial,0.00
2,C1-O2-C3-O4 63°; O2-C3-O4-C5 52°; C3-O4-C5-C6 108°; O4-C5-C7-N8 -10°; C5-C7-N8-H29 -174°; O2 on C3 equatorial; O4 on C3 axial; C13 on C12 axial; C14 on C12 equatorial,11.35
3,C1-O2-C3-O4 -62°; O2-C3-O4-C5 -64°; C3-O4-C5-C6 131°; O4-C5-C7-N8 -13°; C5-C7-N8-H29 -176°; hydrogen bond O15-H···O19 2.12 Å,11.37
4,C1-O2-C3-O4 -62°; O2-C3-O4-C5 -60°; C3-O4-C5-C6 154°; O4-C5-C7-N8 150°; C5-C7-N8-H29 0°; O2 on C3 axial; O4 on C3 equatorial; C13 on C12 equatorial; C14 on C12 axial,23.44
5,C1-O2-C3-O4 60°; O2-C3-O4-C5 72°; C3-O4-C5-C6 -43°; O4-C5-C7-N8 32°; C5-C7-N8-H29 -6°; hydrogen bond O15-H···O19 2.14 Å,25.76

CO[C@]1(O[C@@H](C)C(N)=O)CC[C@](C)([C@@H](O)NC(C)=O)CC1

conformer,shape,relative energy (kJ/mol)
1,C1-O2-C3-O4 64°; O2-C3-O4-C5 55°; C3-O4-C5-C6 106°; O4-C5-C7-N8 -8°; C5-C7-N8-H29 -173°; O2 on C3 axial; O4 on C3 equatorial; C13 on C12 axial; C14 on C12 equatorial; hydrogen bond O15-H···O19 2.16 Å,0.00
2,C1-O2-C3-O4 64°; O2-C3-O4-C5 55°; C3-O4-C5-C6 106°; O4-C5-C7-N8 -8°; C5-C7-N8-H29 -174°; O2 on C3 axial; O4 on C3 equatorial; C13 on C12 axial; C14 on C12 equatorial,4.55
3,C1-O2-C3-O4 -64°; O2-C3-O4-C5 -60°; C3-O4-C5-C6 154°; O4-C5-C7-N8 153°; C5-C7-N8-H29 -10°; O2 on C3 axial; O4 on C3 equatorial; C13 on C12 axial; C14 on C12 equatorial; hydrogen bond O15-H···O19 2.15 Å,12.68
4,C1-O2-C3-O4 -63°; O2-C3-O4-C5 -61°; C3-O4-C5-C6 140°; O4-C5-C7-N8 -21°; C5-C7-N8-H29 -176°; O2 on C3 axial; O4 on C3 equatorial; C13 on C12 axial; C14 on C12 equatorial,12.86
5,C1-O2-C3-O4 -65°; O2-C3-O4-C5 -51°; C3-O4-C5-C6 152°; O4-C5-C7-N8 144°; C5-C7-N8-H29 -14°; O2 on C3 equatorial; O4 on C3 axial; C13 on C12 equatorial; C14 on C12 axial,21.96

CO[C@@]1(OC(F)(F)F)C[C@@H]([N+](=O)[O-])Nc2nc(N)sc21

conformer,shape,relative energy (kJ/mol)
1,C1-O2-C3-O4 79°; O2-C3-O4-C5 42°; C3-O4-C5-F6 -76°; C9-C10-N11-O12 116°; N16-C17-N18-H28 -156°,0.00
2,C1-O2-C3-O4 70°; O2-C3-O4-C5 69°; C3-O4-C5-F6 74°; C9-C10-N11-O12 118°; N16-C17-N18-H28 -19°,3.56
3,C1-O2-C3-O4 75°; O2-C3-O4-C5 155°; C3-O4-C5-F6 -76°; C9-C10-N11-O12 118°; N16-C17-N18-H28 153°,8.33
4,C1-O2-C3-O4 -51°; O2-C3-O4-C5 -74°; C3-O4-C5-F6 39°; C9-C10-N11-O12 128°; N16-C17-N18-H28 18°,13.12

CO[C@@]1(OC(F)(F)F)C[C@H]([N+](=O)[O-])Nc2nc(N)sc21

conformer,shape,relative energy (kJ/mol)
1,C1-O2-C3-O4 -56°; O2-C3-O4-C5 -77°; C3-O4-C5-F6 165°; C9-C10-N11-O12 61°; N16-C17-N18-H28 -17°,0.00
2,C1-O2-C3-O4 75°; O2-C3-O4-C5 44°; C3-O4-C5-F6 -76°; C9-C10-N11-O12 18°; N16-C17-N18-H28 -156°,9.15
3,C1-O2-C3-O4 -174°; O2-C3-O4-C5 -81°; C3-O4-C5-F6 -78°; C9-C10-N11-O12 62°; N16-C17-N18-H28 -18°,10.95
4,C1-O2-C3-O4 177°; O2-C3-O4-C5 39°; C3-O4-C5-F6 162°; C9-C10-N11-O12 56°; N16-C17-N18-H28 -18°,11.77

CO[C@@]1(OC(F)(F)F)C[C@H]1NS(=O)(=O)c1cnc2cnsc2n1

conformer,shape,relative energy (kJ/mol)
1,C1-O2-C3-O4 -66°; O2-C3-O4-C5 -64°; C3-O4-C5-F6 70°; C9-C10-N11-S12 163°; C10-N11-S12-O13 40°,0.00
2,C1-O2-C3-O4 -73°; O2-C3-O4-C5 116°; C3-O4-C5-F6 -44°; C9-C10-N11-S12 162°; C10-N11-S12-O13 45°,8.25
3,C1-O2-C3-O4 56°; O2-C3-O4-C5 68°; C3-O4-C5-F6 -72°; C9-C10-N11-S12 -164°; C10-N11-S12-O13 48°,11.74
4,C1-O2-C3-O4 53°; O2-C3-O4-C5 74°; C3-O4-C5-F6 -59°; C9-C10-N11-S12 -145°; C10-N11-S12-O13 43°,12.97
5,C1-O2-C3-O4 -108°; O2-C3-O4-C5 72°; C3-O4-C5-F6 170°; C9-C10-N11-S12 -75°; C10-N11-S12-O13 53°,13.22